Bond lengths and angles of C=C[C@H](S/C=C/S)C(C)=O, computed (isolated molecules, atoms numbered as in the SMILES, hydrogens last):

bond,length (Å)
C1=C2,1.332
C2-C3,1.489
C3-S4,1.840
S4-C5,1.753
C5=C6,1.337
C6-S7,1.747
C3-C8,1.521
C8-C9,1.504
C8=O10,1.212

angle,value (degrees)
C1-C2-C3,123.0
C2-C3-S4,112.7
C2-C3-C8,113.7
S4-C3-C8,105.5
C3-S4-C5,100.9
S4-C5-C6,120.3
C5-C6-S7,126.4
C3-C8-C9,116.4
C3-C8-O10,120.8
C9-C8-O10,122.7